Computed conformers (isolated molecules, atoms numbered as in the SMILES, hydrogens last, machine-learned potential, ±0.1 kcal/mol)

**C#CC[C@H]1CC[C@@H]1Oc1ccccc1**

conformer,shape,ΔE (kcal/mol)
1,C2-C3-C4-C5 -58°; C6-C7-O8-C9 175°; C7-O8-C9-C10 -5°,0.00
2,C2-C3-C4-C5 -52°; C6-C7-O8-C9 78°; C7-O8-C9-C10 178°,0.14
3,C2-C3-C4-C5 68°; C6-C7-O8-C9 77°; C7-O8-C9-C10 -2°,0.77
4,C2-C3-C4-C5 -171°; C6-C7-O8-C9 77°; C7-O8-C9-C10 178°,1.50
5,C2-C3-C4-C5 67°; C6-C7-O8-C9 -173°; C7-O8-C9-C10 -64°,2.68

**C#C[C@H](CN)Cc1ccc(C)cc1**

conformer,shape,ΔE (kcal/mol)
1,C2-C3-C4-N5 -64°; C3-C4-N5-H18 -177°; C2-C3-C6-C7 -175°; C3-C6-C7-C8 -97°,0.00
2,C2-C3-C4-N5 57°; C3-C4-N5-H18 60°; C2-C3-C6-C7 -65°; C3-C6-C7-C8 94°,0.63
3,C2-C3-C4-N5 62°; C3-C4-N5-H18 179°; C2-C3-C6-C7 -64°; C3-C6-C7-C8 -80°,0.93
4,C2-C3-C4-N5 175°; C3-C4-N5-H18 172°; C2-C3-C6-C7 65°; C3-C6-C7-C8 -86°,0.98
5,C2-C3-C4-N5 59°; C3-C4-N5-H18 59°; C2-C3-C6-C7 65°; C3-C6-C7-C8 96°,1.08

**CCO[C@]1(NC)N[C@H](Br)CCO1**

conformer,shape,ΔE (kcal/mol)
1,C1-C2-O3-C4 -163°; C2-O3-C4-N5 -65°; O3-C4-N5-C6 171°; O3 on C4 axial; N5 on C4 equatorial; Br9 on C8 axial,0.00
2,C1-C2-O3-C4 172°; C2-O3-C4-N5 53°; O3-C4-N5-C6 55°; O3 on C4 equatorial; N5 on C4 axial; Br9 on C8 equatorial,2.61
3,C1-C2-O3-C4 -174°; C2-O3-C4-N5 -166°; O3-C4-N5-C6 58°; O3 on C4 equatorial; N5 on C4 axial; Br9 on C8 equatorial,2.85
4,C1-C2-O3-C4 106°; C2-O3-C4-N5 -167°; O3-C4-N5-C6 57°; O3 on C4 equatorial; N5 on C4 axial; Br9 on C8 equatorial,3.31